Conformers, calculated (gas phase, atoms numbered as in the SMILES, hydrogens last, ±0.4 kJ/mol)

**O/N=C\[C@H]1CC[C@H](NCc2ccncn2)C1**

| conformer | shape | relative energy (kJ/mol) |
| --- | --- | --- |
| 1 | H17-O1-N2-C3 -178°; N2-C3-C4-C5 159°; C6-C7-N8-C9 69°; C7-N8-C9-C10 -99°; N8-C9-C10-C11 -28° | 0.0 |
| 2 | H17-O1-N2-C3 -178°; N2-C3-C4-C5 159°; C6-C7-N8-C9 171°; C7-N8-C9-C10 175°; N8-C9-C10-C11 -24° | 1.3 |
| 3 | H17-O1-N2-C3 178°; N2-C3-C4-C5 72°; C6-C7-N8-C9 73°; C7-N8-C9-C10 63°; N8-C9-C10-C11 -140° | 2.4 |
| 4 | H17-O1-N2-C3 179°; N2-C3-C4-C5 -67°; C6-C7-N8-C9 176°; C7-N8-C9-C10 -59°; N8-C9-C10-C11 124° | 3.5 |
| 5 | H17-O1-N2-C3 -179°; N2-C3-C4-C5 -66°; C6-C7-N8-C9 72°; C7-N8-C9-C10 61°; N8-C9-C10-C11 -132° | 5.1 |

**O/N=C\[C@H]1CC[C@@H](NCc2ccncn2)C1**

| conformer | shape | relative energy (kJ/mol) |
| --- | --- | --- |
| 1 | H17-O1-N2-C3 179°; N2-C3-C4-C5 71°; C6-C7-N8-C9 -176°; C7-N8-C9-C10 60°; N8-C9-C10-C11 -129° | 0.0 |
| 2 | H17-O1-N2-C3 -179°; N2-C3-C4-C5 123°; C6-C7-N8-C9 -69°; C7-N8-C9-C10 -166°; N8-C9-C10-C11 -134° | 1.3 |
| 3 | H17-O1-N2-C3 -178°; N2-C3-C4-C5 158°; C6-C7-N8-C9 -71°; C7-N8-C9-C10 90°; N8-C9-C10-C11 33° | 1.4 |
| 4 | H17-O1-N2-C3 -179°; N2-C3-C4-C5 157°; C6-C7-N8-C9 -175°; C7-N8-C9-C10 -74°; N8-C9-C10-C11 138° | 1.5 |
| 5 | H17-O1-N2-C3 -178°; N2-C3-C4-C5 165°; C6-C7-N8-C9 -60°; C7-N8-C9-C10 -75°; N8-C9-C10-C11 -25° | 2.2 |

**O/N=C/[C@H]1CC[C@H](Oc2ccc3cnnnc3c2)CCN1**

| conformer | shape | relative energy (kJ/mol) |
| --- | --- | --- |
| 1 | H22-O1-N2-C3 180°; N2-C3-C4-C5 -4°; C6-C7-O8-C9 76°; C7-O8-C9-C10 179° | 0.0 |
| 2 | H22-O1-N2-C3 -180°; N2-C3-C4-C5 119°; C6-C7-O8-C9 162°; C7-O8-C9-C10 -5° | 5.3 |
| 3 | H22-O1-N2-C3 -178°; N2-C3-C4-C5 105°; C6-C7-O8-C9 77°; C7-O8-C9-C10 179° | 5.6 |
| 4 | H22-O1-N2-C3 -178°; N2-C3-C4-C5 -133°; C6-C7-O8-C9 75°; C7-O8-C9-C10 180° | 6.1 |
| 5 | H22-O1-N2-C3 179°; N2-C3-C4-C5 120°; C6-C7-O8-C9 159°; C7-O8-C9-C10 179° | 9.3 |

**O/N=C/[C@H]1CC[C@@H](Oc2ccc3cnnnc3c2)CCN1**

| conformer | shape | relative energy (kJ/mol) |
| --- | --- | --- |
| 1 | H22-O1-N2-C3 -179°; N2-C3-C4-C5 -134°; C6-C7-O8-C9 -77°; C7-O8-C9-C10 -179°; hydrogen bond N21-H···N2 2.17 Å | 0.0 |
| 2 | H22-O1-N2-C3 180°; N2-C3-C4-C5 123°; C6-C7-O8-C9 -157°; C7-O8-C9-C10 -178° | 3.4 |
| 3 | H22-O1-N2-C3 179°; N2-C3-C4-C5 114°; C6-C7-O8-C9 -77°; C7-O8-C9-C10 -179° | 3.5 |
| 4 | H22-O1-N2-C3 178°; N2-C3-C4-C5 -114°; C6-C7-O8-C9 -157°; C7-O8-C9-C10 -178° | 5.3 |

**O/N=C\[C@H]1CC[C@H](Oc2ccc3cnnnc3c2)CCN1**

| conformer | shape | relative energy (kJ/mol) |
| --- | --- | --- |
| 1 | H22-O1-N2-C3 -178°; N2-C3-C4-C5 170°; C6-C7-O8-C9 164°; C7-O8-C9-C10 179° | 0.0 |
| 2 | H22-O1-N2-C3 177°; N2-C3-C4-C5 82°; C6-C7-O8-C9 76°; C7-O8-C9-C10 3° | 10.2 |
| 3 | H22-O1-N2-C3 -178°; N2-C3-C4-C5 169°; C6-C7-O8-C9 75°; C7-O8-C9-C10 5°; hydrogen bond N21-H···O1 2.28 Å | 10.3 |
| 4 | H22-O1-N2-C3 -179°; N2-C3-C4-C5 -70°; C6-C7-O8-C9 163°; C7-O8-C9-C10 178°; hydrogen bond N21-H···O1 2.29 Å | 10.9 |
| 5 | H22-O1-N2-C3 -178°; N2-C3-C4-C5 170°; C6-C7-O8-C9 -65°; C7-O8-C9-C10 -180°; hydrogen bond N21-H···O1 2.27 Å | 14.2 |

**O/N=C\[C@H]1CC[C@@H](Oc2ccc3cnnnc3c2)CCN1**

| conformer | shape | relative energy (kJ/mol) |
| --- | --- | --- |
| 1 | H22-O1-N2-C3 179°; N2-C3-C4-C5 79°; C6-C7-O8-C9 -78°; C7-O8-C9-C10 179° | 0.0 |
| 2 | H22-O1-N2-C3 -178°; N2-C3-C4-C5 165°; C6-C7-O8-C9 -78°; C7-O8-C9-C10 179° | 1.2 |
| 3 | H22-O1-N2-C3 -178°; N2-C3-C4-C5 171°; C6-C7-O8-C9 -79°; C7-O8-C9-C10 180° | 3.1 |
| 4 | H22-O1-N2-C3 -178°; N2-C3-C4-C5 162°; C6-C7-O8-C9 -160°; C7-O8-C9-C10 -178° | 5.0 |
| 5 | H22-O1-N2-C3 -178°; N2-C3-C4-C5 163°; C6-C7-O8-C9 -161°; C7-O8-C9-C10 179° | 5.1 |